# Calculated reaction enthalpies from bond strengths (isolated molecules, 298.15 K, bond dissociation enthalpies in kcal/mol, machine-learned potential, ±0.4 kcal/mol)

C=CN=[N+]=[N-] + chloromethane, CCl -> C=C(C)N=[N+]=[N-] + hydrogen chloride, Cl
Broken: C-H in C=CN=[N+]=[N-] 108.1, C-Cl in chloromethane, CCl 83.6
Formed: C-C in C=C(C)N=[N+]=[N-] 100.6, H-Cl in hydrogen chloride, Cl 103.0
ΔH = 191.7 - 203.6 = -11.9 kcal/mol